# Calculated dissociation curves (isolated molecules, molecules kept rigid in the shapes that they have in contact, zero with the same shapes far apart, machine-learned potential, ±0.1 kcal/mol)

## CCO (ethanol) and FC(F)F (fluoroform), O···C

{"distance_angstrom": 2.71, "interaction_energy_kcal_per_mol": -1.6}
{"distance_angstrom": 2.91, "interaction_energy_kcal_per_mol": -3.9}
{"distance_angstrom": 3.11, "interaction_energy_kcal_per_mol": -4.4}
{"distance_angstrom": 3.31, "interaction_energy_kcal_per_mol": -4.2}
{"distance_angstrom": 3.51, "interaction_energy_kcal_per_mol": -3.7}
{"distance_angstrom": 3.81, "interaction_energy_kcal_per_mol": -2.8}
{"distance_angstrom": 4.11, "interaction_energy_kcal_per_mol": -2.2}
{"distance_angstrom": 4.61, "interaction_energy_kcal_per_mol": -1.4}
{"distance_angstrom": 5.11, "interaction_energy_kcal_per_mol": -0.9}
{"distance_angstrom": 6.11, "interaction_energy_kcal_per_mol": -0.5}
{"distance_angstrom": 7.11, "interaction_energy_kcal_per_mol": -0.3}
{"distance_angstrom": 9.11, "interaction_energy_kcal_per_mol": -0.1}

## c1ccncc1 (pyridine) and c1cnc[nH]1, N···H

{"distance_angstrom": 1.55, "interaction_energy_kcal_per_mol": -3.7}
{"distance_angstrom": 1.75, "interaction_energy_kcal_per_mol": -8.0}
{"distance_angstrom": 1.95, "interaction_energy_kcal_per_mol": -9.0}
{"distance_angstrom": 2.15, "interaction_energy_kcal_per_mol": -8.5}
{"distance_angstrom": 2.35, "interaction_energy_kcal_per_mol": -7.5}
{"distance_angstrom": 2.65, "interaction_energy_kcal_per_mol": -5.8}
{"distance_angstrom": 2.95, "interaction_energy_kcal_per_mol": -4.4}
{"distance_angstrom": 3.45, "interaction_energy_kcal_per_mol": -2.8}
{"distance_angstrom": 3.95, "interaction_energy_kcal_per_mol": -1.9}
{"distance_angstrom": 4.95, "interaction_energy_kcal_per_mol": -0.9}
{"distance_angstrom": 5.95, "interaction_energy_kcal_per_mol": -0.5}
{"distance_angstrom": 7.95, "interaction_energy_kcal_per_mol": -0.2}

## FC1=CCC1 and OC=O, C···H

{"distance_angstrom": 1.87, "interaction_energy_kcal_per_mol": -1.7}
{"distance_angstrom": 2.07, "interaction_energy_kcal_per_mol": -3.9}
{"distance_angstrom": 2.27, "interaction_energy_kcal_per_mol": -4.4}
{"distance_angstrom": 2.47, "interaction_energy_kcal_per_mol": -4.2}
{"distance_angstrom": 2.67, "interaction_energy_kcal_per_mol": -3.6}
{"distance_angstrom": 2.97, "interaction_energy_kcal_per_mol": -2.7}
{"distance_angstrom": 3.27, "interaction_energy_kcal_per_mol": -2.0}
{"distance_angstrom": 3.77, "interaction_energy_kcal_per_mol": -1.1}
{"distance_angstrom": 4.27, "interaction_energy_kcal_per_mol": -0.7}
{"distance_angstrom": 5.27, "interaction_energy_kcal_per_mol": -0.3}
{"distance_angstrom": 6.27, "interaction_energy_kcal_per_mol": -0.2}
{"distance_angstrom": 8.27, "interaction_energy_kcal_per_mol": -0.1}

## COCC=S and C1CO1 (ethylene oxide), S···C

{"distance_angstrom": 3.33, "interaction_energy_kcal_per_mol": -2.7}
{"distance_angstrom": 3.53, "interaction_energy_kcal_per_mol": -4.3}
{"distance_angstrom": 3.73, "interaction_energy_kcal_per_mol": -4.7}
{"distance_angstrom": 3.93, "interaction_energy_kcal_per_mol": -4.5}
{"distance_angstrom": 4.13, "interaction_energy_kcal_per_mol": -4.0}
{"distance_angstrom": 4.43, "interaction_energy_kcal_per_mol": -3.2}
{"distance_angstrom": 4.73, "interaction_energy_kcal_per_mol": -2.4}
{"distance_angstrom": 5.23, "interaction_energy_kcal_per_mol": -1.5}
{"distance_angstrom": 5.73, "interaction_energy_kcal_per_mol": -1.0}
{"distance_angstrom": 6.73, "interaction_energy_kcal_per_mol": -0.4}
{"distance_angstrom": 7.73, "interaction_energy_kcal_per_mol": -0.2}
{"distance_angstrom": 9.73, "interaction_energy_kcal_per_mol": -0.1}